**Reaction enthalpies from bond strengths, computed (isolated molecules, 298.15 K, bond dissociation enthalpies in kJ/mol, machine-learned potential, ±2 kJ/mol)**

CSCC(C)(C)C(C)(C)C + BrBr (bromine) → CSCC(C)(C)Br + CC(C)(C)Br; broken C-C in CSCC(C)(C)C(C)(C)C 318.7, Br-Br in BrBr (bromine) 192.5; formed C-Br in CSCC(C)(C)Br 289.3, C-Br in CC(C)(C)Br 297.3; ΔH 511.2 - 586.6 = -75.4 kJ/mol